Geometry of O[C@@H]1CCCC[C@H]2CC[C@H]21, C9H16O (calculated, isolated molecules, Å, at the energy minimum)

26
O[C@@H]1CCCC[C@H]2CC[C@H]21
H -0.885 0.364 -3.037
C 1.218 -1.088 1.428
C -1.013 0.359 -0.542
H 2.123 -1.142 2.036
C -1.122 1.900 -0.625
H -0.666 2.688 1.442
H -2.294 2.024 1.230
H 0.796 0.765 2.426
H -1.982 -0.115 -0.708
H -0.184 2.345 -0.963
C -1.256 1.941 0.913
C 1.534 -1.687 0.060
H -1.340 -0.184 1.599
C -0.007 -0.331 -1.438
H 1.892 -2.708 0.208
H 2.368 -1.133 -0.384
H 0.472 -1.711 1.931
H -1.940 2.321 -1.207
C -0.737 0.484 0.983
H 0.901 0.283 -1.503
C 0.388 -1.713 -0.947
H -0.487 -2.218 -0.527
H 1.359 0.974 0.783
C 0.714 0.355 1.416
H 0.696 -2.287 -1.822
O -0.547 -0.488 -2.752

Rotational constants (GHz): 1.597, 1.414, 0.823